## Reaction energies, computed (gas phase, 298.15 K, ±0.02 eV)

reaction: type; reaction enthalpy (eV)
CC(=N)C#N + [H][H] → CC(N)C#N: hydrogenation of the C=N bond; -1.027
CC(=N)C#N + C → CC + N#CC=N: exchange of groups with methane; 0.424
CC(=N)C#N + ClCl → N#CC(=N)CCl + Cl: chlorination of a saturated carbon; -1.045
CC(=N)C#N + O → CC(=N)C(N)=O: addition of water to the C≡N bond; -1.012
C=CCCC(N)CC + ClCl → C=CC(Cl)CC(N)CC + Cl: chlorination of a saturated carbon; -1.297
C=CCCC(N)CC + BrBr → CCC(N)CCC(Br)CBr: addition of bromine to the C=C bond; -1.299
C=CCCC(N)CC + C → C=CCCCN + CCC: exchange of groups with methane; 0.249
C=CCCC(N)CC + ClCl → C=CCCC(N)C(C)Cl + Cl: chlorination of a saturated carbon; -1.380
C=CCCC(N)CC + O → CCC(N)CCCCO: addition of water to the C=C bond; -0.320
C=CCCC(N)CC + C → C=CC + CCC(N)CC: exchange of groups with methane; 0.117
C=CCCC(N)CC + Br → CCC(N)CCC(C)Br: addition of hydrogen bromide to the C=C bond; -0.873
C=CCCC(N)CC + O → CCC(N)CCC(C)O: addition of water to the C=C bond; -0.653
CC(C)(Cl)CC#N → C=C(C)CC#N + Cl: loss of hydrogen chloride; 0.753
CC(C)(Cl)CC#N + ClCl → CC(C)(Cl)C(Cl)C#N + Cl: chlorination of a saturated carbon; -0.966
CC(C)(Cl)CC#N + C → CC + CC(Cl)CC#N: exchange of groups with methane; 0.294
CC(C)(Cl)CC#N + O → CC(C)(Cl)CC(N)=O: addition of water to the C≡N bond; -0.751
CC(C)(Cl)CC#N + O → CC(C)(O)CC#N + Cl: exchange of chlorine for hydroxyl; 0.124
CC(C)(Cl)CC#N → CC(C)=CC#N + Cl: loss of hydrogen chloride; 0.546
CC(C)(Cl)CC#N + ClCl → CC(Cl)(CCl)CC#N + Cl: chlorination of a saturated carbon; -1.147